Computed conformers (gas phase, atoms numbered as in the SMILES, hydrogens last, ±0.004 eV)

Fc1cc2cc(OC[C@@H]3CCC[C@H](S)C3)ccc2cn1:

| conformer | shape | ΔE (eV) |
| --- | --- | --- |
| 1 | C5-C6-O7-C8 -1°; C6-O7-C8-C9 -178°; O7-C8-C9-C10 -176°; C12-C13-S14-H33 -63°; C8 on C9 equatorial; S14 on C13 equatorial | 0.000 |
| 2 | C5-C6-O7-C8 3°; C6-O7-C8-C9 79°; O7-C8-C9-C10 -178°; C12-C13-S14-H33 -178°; C8 on C9 equatorial; S14 on C13 equatorial | 0.042 |
| 3 | C5-C6-O7-C8 -176°; C6-O7-C8-C9 176°; O7-C8-C9-C10 -62°; C12-C13-S14-H33 -61°; C8 on C9 equatorial; S14 on C13 equatorial | 0.079 |
| 4 | C5-C6-O7-C8 178°; C6-O7-C8-C9 -177°; O7-C8-C9-C10 -175°; C12-C13-S14-H33 -63°; C8 on C9 equatorial; S14 on C13 equatorial | 0.081 |
| 5 | C5-C6-O7-C8 -179°; C6-O7-C8-C9 -180°; O7-C8-C9-C10 63°; C12-C13-S14-H33 60°; C8 on C9 equatorial; S14 on C13 equatorial | 0.099 |

CCNC(=O)NCC(=O)OC:

| conformer | shape | ΔE (eV) |
| --- | --- | --- |
| 1 | C1-C2-N3-C4 -77°; C2-N3-C4-O5 -13°; N3-C4-N6-C7 169°; C4-N6-C7-C8 -158°; N6-C7-C8-O9 7° | 0.000 |
| 2 | C1-C2-N3-C4 -171°; C2-N3-C4-O5 12°; N3-C4-N6-C7 -169°; C4-N6-C7-C8 156°; N6-C7-C8-O9 -6° | 0.023 |
| 3 | C1-C2-N3-C4 81°; C2-N3-C4-O5 -3°; N3-C4-N6-C7 166°; C4-N6-C7-C8 -79°; N6-C7-C8-O9 -12° | 0.028 |
| 4 | C1-C2-N3-C4 172°; C2-N3-C4-O5 -165°; N3-C4-N6-C7 170°; C4-N6-C7-C8 -163°; N6-C7-C8-O9 6° | 0.051 |
| 5 | C1-C2-N3-C4 -68°; C2-N3-C4-O5 162°; N3-C4-N6-C7 -170°; C4-N6-C7-C8 168°; N6-C7-C8-O9 -6° | 0.058 |

Cc1nc(N(C)[C@@H]2C[C@@H](Cl)[C@@H](NN)CS2)c2cncc(N)c2n1:

| conformer | shape | ΔE (eV) |
| --- | --- | --- |
| 1 | N3-C4-N5-C6 9°; C4-N5-C7-C8 -142°; C9-C11-N12-N13 -52°; C11-N12-N13-H36 -149°; C19-C20-N21-H42 163°; N5 on C7 equatorial; Cl10 on C9 axial; N12 on C11 equatorial | 0.000 |
| 2 | N3-C4-N5-C6 151°; C4-N5-C7-C8 -145°; C9-C11-N12-N13 -52°; C11-N12-N13-H36 -148°; C19-C20-N21-H42 -28°; N5 on C7 equatorial; Cl10 on C9 axial; N12 on C11 equatorial | 0.004 |
| 3 | N3-C4-N5-C6 9°; C4-N5-C7-C8 -142°; C9-C11-N12-N13 -175°; C11-N12-N13-H36 -96°; C19-C20-N21-H42 164°; N5 on C7 equatorial; Cl10 on C9 axial; N12 on C11 equatorial | 0.042 |
| 4 | N3-C4-N5-C6 9°; C4-N5-C7-C8 -145°; C9-C11-N12-N13 -174°; C11-N12-N13-H36 -96°; C19-C20-N21-H42 -167°; N5 on C7 equatorial; Cl10 on C9 axial; N12 on C11 equatorial | 0.053 |
| 5 | N3-C4-N5-C6 -112°; C4-N5-C7-C8 -176°; C9-C11-N12-N13 -175°; C11-N12-N13-H36 32°; C19-C20-N21-H42 -29°; N5 on C7 axial; Cl10 on C9 equatorial; N12 on C11 axial | 0.210 |

Cc1nc(N(C)[C@@H]2C[C@@H](Cl)[C@H](NN)CS2)c2cncc(N)c2n1:

| conformer | shape | ΔE (eV) |
| --- | --- | --- |
| 1 | N3-C4-N5-C6 119°; C4-N5-C7-C8 -60°; C9-C11-N12-N13 168°; C11-N12-N13-H36 152°; C19-C20-N21-H42 29°; N5 on C7 axial; Cl10 on C9 equatorial; N12 on C11 equatorial | 0.000 |
| 2 | N3-C4-N5-C6 -151°; C4-N5-C7-C8 -91°; C9-C11-N12-N13 54°; C11-N12-N13-H36 -99°; C19-C20-N21-H42 29°; N5 on C7 equatorial; Cl10 on C9 axial; N12 on C11 axial | 0.014 |
| 3 | N3-C4-N5-C6 119°; C4-N5-C7-C8 -61°; C9-C11-N12-N13 92°; C11-N12-N13-H36 -36°; C19-C20-N21-H42 -28°; N5 on C7 axial; Cl10 on C9 equatorial; N12 on C11 equatorial | 0.128 |
| 4 | N3-C4-N5-C6 8°; C4-N5-C7-C8 -143°; C9-C11-N12-N13 -55°; C11-N12-N13-H36 -80°; C19-C20-N21-H42 28°; N5 on C7 equatorial; Cl10 on C9 axial; N12 on C11 axial | 0.132 |
| 5 | N3-C4-N5-C6 113°; C4-N5-C7-C8 -58°; C9-C11-N12-N13 -66°; C11-N12-N13-H36 144°; C19-C20-N21-H42 166°; N5 on C7 axial; Cl10 on C9 equatorial; N12 on C11 equatorial | 0.148 |